Relaxed molecules: computed positions (Å); atoms in no particular order

28
C10H14N2O2
H 1.02 2.96 -1.71
O 1.72 0.30 1.91
H -2.13 -2.57 -1.63
C 1.54 1.80 0.02
C 1.12 0.69 0.73
C 3.53 -0.25 3.29
H -0.77 -2.35 -0.52
C -1.29 -1.92 -1.38
H 2.98 -1.13 3.63
N 0.07 -0.04 0.40
C 0.77 2.11 -1.09
H -1.88 0.09 -3.15
H -2.89 1.06 -2.09
H -3.38 -0.59 -2.51
H -3.14 0.42 0.37
H -0.61 -1.91 -2.23
H 4.60 -0.45 3.28
H 3.30 0.56 3.98
H 2.41 2.37 0.30
C -2.53 0.05 -2.28
O 3.78 0.24 0.95
H -3.60 -1.22 -0.11
C -0.61 0.35 -0.70
C -2.75 -0.57 0.13
C 3.08 0.12 1.92
H -2.25 -0.97 1.01
N -0.30 1.39 -1.46
C -1.80 -0.51 -1.07

SMILES: CC(=O)Oc1ccnc(C(C)(C)C)n1


23
C9H13N
H 1.25 -0.50 3.27
C -1.13 -1.25 -1.02
H -1.51 -2.00 -0.34
H -1.00 1.28 0.97
H -0.21 2.01 2.37
H 0.08 -1.46 1.26
C 0.67 -0.73 0.68
C -0.39 1.07 1.84
C -1.75 -1.04 -2.25
H 1.30 1.09 -1.21
H 1.88 1.15 3.14
H -0.95 0.39 2.51
H 1.65 -1.18 0.50
H 0.21 1.47 -3.41
C 1.71 0.23 2.59
H 2.68 -0.16 2.27
C 0.46 0.49 -1.51
H -1.75 0.11 -4.06
C -0.02 -0.49 -0.64
C -0.16 0.70 -2.74
C -1.27 -0.06 -3.11
N 0.88 0.50 1.43
H -2.61 -1.63 -2.53

SMILES: CN(C)Cc1ccccc1